Calculated conformers (gas phase, atoms numbered as in the SMILES, hydrogens last, ±0.1 kcal/mol)

COC(=O)c1c[nH]c(O)n1:

conformer: shape | relative energy (kcal/mol)
1: C1-O2-C3-O4 0°; O2-C3-C5-C6 -180°; N7-C8-O9-H16 180° | 0.00
2: C1-O2-C3-O4 0°; O2-C3-C5-C6 0°; N7-C8-O9-H16 180° | 0.54
3: C1-O2-C3-O4 0°; O2-C3-C5-C6 180°; N7-C8-O9-H16 1° | 6.83
4: C1-O2-C3-O4 -167°; O2-C3-C5-C6 -169°; N7-C8-O9-H16 -179° | 7.55

COC(=O)c1nc2ccc(F)cc2[nH]1:

1: C1-O2-C3-O4 0°; O2-C3-C5-N6 0° | 0.00
2: C1-O2-C3-O4 0°; O2-C3-C5-N6 180° | 2.03
3: C1-O2-C3-O4 -180°; O2-C3-C5-N6 0° | 5.36

COc1ccc(CC(=O)/C=C(\O)[S@](C)=O)cc1:

1: C1-O2-C3-C4 180°; C5-C6-C7-C8 -68°; C6-C7-C8-O9 108°; C7-C8-C10-C11 176°; C10-C11-O12-H26 1°; hydrogen bond O12-H···O9 1.66 Å | 0.00
2: C1-O2-C3-C4 180°; C5-C6-C7-C8 -71°; C6-C7-C8-O9 113°; C7-C8-C10-C11 178°; C10-C11-O12-H26 0°; hydrogen bond O12-H···O9 1.66 Å | 0.00
3: C1-O2-C3-C4 179°; C5-C6-C7-C8 -104°; C6-C7-C8-O9 -104°; C7-C8-C10-C11 -179°; C10-C11-O12-H26 0°; hydrogen bond O12-H···O9 1.66 Å | 0.27
4: C1-O2-C3-C4 178°; C5-C6-C7-C8 -110°; C6-C7-C8-O9 -102°; C7-C8-C10-C11 -178°; C10-C11-O12-H26 0°; hydrogen bond O12-H···O9 1.66 Å | 0.28
5: C1-O2-C3-C4 180°; C5-C6-C7-C8 -107°; C6-C7-C8-O9 -113°; C7-C8-C10-C11 179°; C10-C11-O12-H26 0°; hydrogen bond O12-H···O9 1.66 Å | 0.29

CC(=O)OCCCCCC#N:

1: C1-C2-O4-C5 174°; C2-O4-C5-C6 -112°; O4-C5-C6-C7 56°; C5-C6-C7-C8 64°; C6-C7-C8-C9 -173° | 0.00
2: C1-C2-O4-C5 175°; C2-O4-C5-C6 -78°; O4-C5-C6-C7 -60°; C5-C6-C7-C8 168°; C6-C7-C8-C9 -62° | 0.08
3: C1-C2-O4-C5 -180°; C2-O4-C5-C6 -179°; O4-C5-C6-C7 -63°; C5-C6-C7-C8 179°; C6-C7-C8-C9 -179° | 0.99
4: C1-C2-O4-C5 -180°; C2-O4-C5-C6 -82°; O4-C5-C6-C7 -59°; C5-C6-C7-C8 179°; C6-C7-C8-C9 -179° | 0.99
5: C1-C2-O4-C5 178°; C2-O4-C5-C6 -101°; O4-C5-C6-C7 62°; C5-C6-C7-C8 178°; C6-C7-C8-C9 177° | 1.02

CC(O)(O)Cc1ccco1:

1: C1-C2-O3-H14 170°; C1-C2-O4-H15 65°; C1-C2-C5-C6 176°; C2-C5-C6-C7 -116° | 0.00
2: C1-C2-O3-H14 163°; C1-C2-O4-H15 -170°; C1-C2-C5-C6 175°; C2-C5-C6-C7 -102° | 0.60
3: C1-C2-O3-H14 -52°; C1-C2-O4-H15 176°; C1-C2-C5-C6 -54°; C2-C5-C6-C7 -78° | 1.05
4: C1-C2-O3-H14 -176°; C1-C2-O4-H15 56°; C1-C2-C5-C6 -53°; C2-C5-C6-C7 -82° | 1.28
5: C1-C2-O3-H14 66°; C1-C2-O4-H15 65°; C1-C2-C5-C6 -63°; C2-C5-C6-C7 -87° | 2.08

C1OC[C@H]2CC[C@H]2S1:

1: C5 on C4 axial; C6 on C7 axial | 0.00
2: differs in other angles | 2.04
3: differs in other angles | 2.74